## Reaction thermochemistry, computed (gas phase, 298.15 K, from a machine-learned potential, ±0.03 eV)

reaction: type | reaction enthalpy (eV) | Gibbs energy of reaction (eV)
COOC1CCCC1C + ClCl = COOC1CC(Cl)CC1C + Cl: chlorination of a saturated carbon | -1.356 | -1.333
COOC1CCCC1C + [H][H] = CC1CCCC1O + CO: reduction of the peroxide with hydrogen | -2.890 | -3.053
COOC1CCCC1C + ClCl = COOC1CCCC1CCl + Cl: chlorination of a saturated carbon | -1.273 | -1.237
CSC1CCCC1C + ClCl = CSC1CC(Cl)CC1C + Cl: chlorination of a saturated carbon | -1.381 | -1.317
CSC1CCCC1C + ClCl = CSC1C(C)CCC1Cl + Cl: chlorination of a saturated carbon | -1.402 | -1.342
CSC1CCCC1C + OO = CC1CCCC1S(C)=O + O: oxidation of the sulfur atom with hydrogen peroxide | -2.338 | -2.242
CSC1CCCC1C=O + ClCl = CSC1CC(Cl)CC1C=O + Cl: chlorination of a saturated carbon | -1.328 | -1.295
CSC1CCCC1C=O + OO = CSC1CCCC1C(=O)O + O: oxidation of the C(=O)-H group with hydrogen peroxide | -3.828 | -3.759
CSC1CCCC1C=O + CN = CN=CC1CCCC1SC + O: imine formation with methylamine | -0.191 | -0.123
CSC1CCCC1C=O + C = C=O + CSC1CCCC1C: exchange of groups with methane | 0.473 | 0.404
CSC1CCCC1CN + ClCl = NCC1CCCC1SCCl + Cl: chlorination of a saturated carbon | -1.266 | -1.192
CSC1CCCC1CN + OO = CS(=O)C1CCCC1CN + O: oxidation of the sulfur atom with hydrogen peroxide | -2.337 | -2.250
CSC1CCCC1CN + C = CN + CSC1CCCC1C: exchange of groups with methane | 0.208 | 0.103
CSC1CCCC1CN + ClCl = CSC1CC(Cl)CC1CN + Cl: chlorination of a saturated carbon | -1.388 | -1.358
CSC1CCCC1CO + OO = CS(=O)C1CCCC1CO + O: oxidation of the sulfur atom with hydrogen peroxide | -2.405 | -2.312
CSC1CCCC1CO + C = CO + CSC1CCCC1C: exchange of groups with methane | 0.301 | 0.180
CSC1CCCC1CO + ClCl = CSC1(Cl)CCCC1CO + Cl: chlorination of a saturated carbon | -1.367 | -1.326
CSC1CCCC1CO + ClCl = CSC1CC(Cl)CC1CO + Cl: chlorination of a saturated carbon | -1.336 | -1.296
CSC1CCCC1F + OO = CS(=O)C1CCCC1F + O: oxidation of the sulfur atom with hydrogen peroxide | -2.308 | -2.217
CSC1CCCC1F + ClCl = CSC1(Cl)CCCC1F + Cl: chlorination of a saturated carbon | -1.268 | -1.214
CSC1CCCC1F + ClCl = FC1CCCC1SCCl + Cl: chlorination of a saturated carbon | -1.177 | -1.141
CSC1CCCC1N + ClCl = CSC1CCC(Cl)C1N + Cl: chlorination of a saturated carbon | -1.373 | -1.347
CSC1CCCC1N + OO = CS(=O)C1CCCC1N + O: oxidation of the sulfur atom with hydrogen peroxide | -2.349 | -2.272
CSC1CCCC1N + ClCl = CSC1(Cl)CCCC1N + Cl: chlorination of a saturated carbon | -1.413 | -1.372
CSC1CCCC1S + ClCl = CSC1CC(Cl)CC1S + Cl: chlorination of a saturated carbon | -1.300 | -1.282
CSC1CCCC1S + OO = CS(=O)C1CCCC1S + O: oxidation of the sulfur atom with hydrogen peroxide | -2.312 | -2.236
CSC1CCCC1S + ClCl = SC1CCCC1SCCl + Cl: chlorination of a saturated carbon | -1.187 | -1.151